Tautomeric equilibria, computed (gas phase, 298.15 K, from a machine-learned potential, ±0.02 eV):

{"tautomer_a": "O=C(CCO)c1cccc(F)c1", "tautomer_b": "OCC=C(O)c1cccc(F)c1", "delta_h_a_to_b_ev": 0.485, "delta_g_a_to_b_ev": 0.467, "b_at_equilibrium": "<1"}
{"tautomer_a": "CCNC(=O)C(N)NC(C)=O", "tautomer_b": "CCNC(O)C(N)=NC(C)=O", "delta_h_a_to_b_ev": 0.726, "delta_g_a_to_b_ev": 0.755, "b_at_equilibrium": "<1"}
{"tautomer_a": "CCNC(=O)C(N)NC(C)=O", "tautomer_b": "C=C(O)NC(N)C(O)=NCC", "delta_h_a_to_b_ev": 1.710, "delta_g_a_to_b_ev": 1.744, "b_at_equilibrium": "<1"}
{"tautomer_a": "CCNC(=O)C(N)NC(C)=O", "tautomer_b": "CCN=C(O)C(N)NC(C)=O", "delta_h_a_to_b_ev": 0.575, "delta_g_a_to_b_ev": 0.586, "b_at_equilibrium": "<1"}
{"tautomer_a": "CCNC(=O)C(N)NC(C)=O", "tautomer_b": "C=C(O)NC(=N)C(O)NCC", "delta_h_a_to_b_ev": 1.726, "delta_g_a_to_b_ev": 1.767, "b_at_equilibrium": "<1"}
{"tautomer_a": "C=COC(C=C)[N+](=O)[O-]", "tautomer_b": "C=COC(C=C)=[N+]([O-])O", "delta_h_a_to_b_ev": 0.424, "delta_g_a_to_b_ev": 0.422, "b_at_equilibrium": "<1"}
{"tautomer_a": "CS(=O)(=O)CNC(=O)c1cccc(Cl)c1", "tautomer_b": "CS(=O)(=O)CN=C(O)c1cccc(Cl)c1", "delta_h_a_to_b_ev": 0.425, "delta_g_a_to_b_ev": 0.450, "b_at_equilibrium": "<1"}
{"tautomer_a": "CCCC(=O)NCC(C)C", "tautomer_b": "CCCC(O)=NCC(C)C", "delta_h_a_to_b_ev": 0.637, "delta_g_a_to_b_ev": 0.641, "b_at_equilibrium": "<1"}
{"tautomer_a": "CCCC(=O)NCC(C)C", "tautomer_b": "CCC=C(O)NCC(C)C", "delta_h_a_to_b_ev": 1.142, "delta_g_a_to_b_ev": 1.143, "b_at_equilibrium": "<1"}
{"tautomer_a": "O=C(O)c1c[nH]c(C(=O)O)n1", "tautomer_b": "O=C(O)C1=NC(=C(O)O)C=N1", "delta_h_a_to_b_ev": 1.135, "delta_g_a_to_b_ev": 1.147, "b_at_equilibrium": "<1"}
{"tautomer_a": "O=C(O)c1c[nH]c(C(=O)O)n1", "tautomer_b": "O=C(O)C1=NC(=C(O)O)N=C1", "delta_h_a_to_b_ev": 0.964, "delta_g_a_to_b_ev": 0.968, "b_at_equilibrium": "<1"}
{"tautomer_a": "O=C(O)c1c[nH]c(C(=O)O)n1", "tautomer_b": "O=C(O)C1=NC(C(=O)O)N=C1", "delta_h_a_to_b_ev": 1.182, "delta_g_a_to_b_ev": 1.164, "b_at_equilibrium": "<1"}
{"tautomer_a": "O=C(O)c1c[nH]c(C(=O)O)n1", "tautomer_b": "O=C(O)C1=NC(C(=O)O)C=N1", "delta_h_a_to_b_ev": 1.264, "delta_g_a_to_b_ev": 1.254, "b_at_equilibrium": "<1"}
{"tautomer_a": "CCNC(=O)OCC(C)(C)C", "tautomer_b": "CCN=C(O)OCC(C)(C)C", "delta_h_a_to_b_ev": 0.843, "delta_g_a_to_b_ev": 0.838, "b_at_equilibrium": "<1"}
{"tautomer_a": "N#Cc1cnc(OC(=O)C2CCCC(F)N2)[nH]1", "tautomer_b": "N#Cc1c[nH]c(OC(=O)C2CCCC(F)N2)n1", "delta_h_a_to_b_ev": -0.017, "delta_g_a_to_b_ev": -0.035, "b_at_equilibrium": 79}
{"tautomer_a": "N#Cc1cnc(OC(=O)C2CCCC(F)N2)[nH]1", "tautomer_b": "N#Cc1cnc(OC(O)=C2CCCC(F)N2)[nH]1", "delta_h_a_to_b_ev": 0.788, "delta_g_a_to_b_ev": 0.769, "b_at_equilibrium": "<1"}
{"tautomer_a": "N#Cc1cnc(OC(=O)C2CCCC(F)N2)[nH]1", "tautomer_b": "N#Cc1c[nH]c(OC(O)=C2CCCC(F)N2)n1", "delta_h_a_to_b_ev": 0.802, "delta_g_a_to_b_ev": 0.781, "b_at_equilibrium": "<1"}